**Conformers (calculated, gas phase, atoms numbered as in the SMILES, hydrogens last, ±0.4 kJ/mol)**

CCO[C@H](N)[C@@H]1CCC[C@@]1(NN)P(C)C:

conformer: shape | ΔE (kJ/mol)
1: C1-C2-O3-C4 -175°; C2-O3-C4-N5 -72°; O3-C4-N5-H22 -52°; O3-C4-C6-C7 -56°; C9-C10-N11-N12 60°; hydrogen bond N11-H···N5 2.24 Å | 0.0
2: C1-C2-O3-C4 -173°; C2-O3-C4-N5 -65°; O3-C4-N5-H22 -41°; O3-C4-C6-C7 -167°; C9-C10-N11-N12 177°; hydrogen bond N12-H···O3 2.07 Å | 8.7
3: C1-C2-O3-C4 -83°; C2-O3-C4-N5 -82°; O3-C4-N5-H22 64°; O3-C4-C6-C7 52°; C9-C10-N11-N12 33°; hydrogen bond N11-H···O3 2.08 Å | 17.8
4: C1-C2-O3-C4 -173°; C2-O3-C4-N5 -65°; O3-C4-N5-H22 78°; O3-C4-C6-C7 -147°; C9-C10-N11-N12 72°; hydrogen bond N11-H···N5 2.19 Å | 21.5
5: C1-C2-O3-C4 -169°; C2-O3-C4-N5 68°; O3-C4-N5-H22 -79°; O3-C4-C6-C7 -51°; C9-C10-N11-N12 175°; hydrogen bond N12-H···N5 2.12 Å | 21.7

CCO[C@H](N)[C@H]1SCNCC[C@]2(NO)CCCC[C@H]12:

1: C1-C2-O3-C4 175°; C2-O3-C4-N5 -158°; O3-C4-N5-H26 58°; O3-C4-C6-S7 58°; C11-C12-N13-O14 -46°; C11 on C12 equatorial; N13 on C12 axial; C6 on C19 axial | 0.0
2: C1-C2-O3-C4 177°; C2-O3-C4-N5 -158°; O3-C4-N5-H26 -60°; O3-C4-C6-S7 65°; C11-C12-N13-O14 51°; C11 on C12 equatorial; N13 on C12 axial; C6 on C19 axial | 1.7
3: C1-C2-O3-C4 -76°; C2-O3-C4-N5 -122°; O3-C4-N5-H26 58°; O3-C4-C6-S7 60°; C11-C12-N13-O14 -43° | 7.5
4: C1-C2-O3-C4 -174°; C2-O3-C4-N5 -69°; O3-C4-N5-H26 -60°; O3-C4-C6-S7 112°; C11-C12-N13-O14 -52°; C11 on C12 equatorial; N13 on C12 axial; C6 on C19 axial | 11.5
5: C1-C2-O3-C4 178°; C2-O3-C4-N5 -158°; O3-C4-N5-H26 59°; O3-C4-C6-S7 70°; C11-C12-N13-O14 -69°; C11 on C12 axial; N13 on C12 equatorial; C6 on C19 equatorial | 13.2

CCO[C@H](N)[C@H]1SCNCC[C@@]2(NO)CCCC[C@H]12:

1: C1-C2-O3-C4 -176°; C2-O3-C4-N5 -69°; O3-C4-N5-H26 -150°; O3-C4-C6-S7 165°; C11-C12-N13-O14 177°; hydrogen bond O14-H···O3 2.04 Å | 0.0
2: C1-C2-O3-C4 -173°; C2-O3-C4-N5 -66°; O3-C4-N5-H26 65°; O3-C4-C6-S7 73°; C11-C12-N13-O14 173° | 0.7
3: C1-C2-O3-C4 -177°; C2-O3-C4-N5 -78°; O3-C4-N5-H26 60°; O3-C4-C6-S7 165°; C11-C12-N13-O14 166°; hydrogen bond O14-H···O3 1.83 Å | 2.4
4: C1-C2-O3-C4 -75°; C2-O3-C4-N5 -129°; O3-C4-N5-H26 58°; O3-C4-C6-S7 66°; C11-C12-N13-O14 -88° | 5.2
5: C1-C2-O3-C4 -77°; C2-O3-C4-N5 -62°; O3-C4-N5-H26 -70°; O3-C4-C6-S7 159°; C11-C12-N13-O14 43° | 8.5

CCO[C@H](N)n1nncc1[N+](=O)[O-]:

1: C1-C2-O3-C4 -177°; C2-O3-C4-N5 -79°; O3-C4-N5-H20 -66°; O3-C4-N6-N7 110°; C9-C10-N11-O12 164° | 0.0
2: C1-C2-O3-C4 176°; C2-O3-C4-N5 -170°; O3-C4-N5-H20 -44°; O3-C4-N6-N7 -115°; C9-C10-N11-O12 8°; hydrogen bond N5-H···O13 2.13 Å | 2.6
3: C1-C2-O3-C4 -79°; C2-O3-C4-N5 -71°; O3-C4-N5-H20 170°; O3-C4-N6-N7 103°; C9-C10-N11-O12 166° | 4.6
4: C1-C2-O3-C4 180°; C2-O3-C4-N5 -67°; O3-C4-N5-H20 -64°; O3-C4-N6-N7 -122°; C9-C10-N11-O12 -158°; hydrogen bond N5-H···O12 2.16 Å | 5.1
5: C1-C2-O3-C4 83°; C2-O3-C4-N5 -89°; O3-C4-N5-H20 178°; O3-C4-N6-N7 109°; C9-C10-N11-O12 -13° | 7.5